Bonds broken and formed, calculated (gas phase, 298.15 K, bond dissociation enthalpies in kJ/mol, ±2 kJ/mol)

FC(F)(F)OC1CCN=N1 + chlorine, ClCl -> FC(F)(F)OC1(Cl)CCN=N1 + hydrogen chloride, Cl
Broken: C-H in FC(F)(F)OC1CCN=N1 350.9, Cl-Cl in chlorine, ClCl 242.0
Formed: C-Cl in FC(F)(F)OC1(Cl)CCN=N1 273.4, H-Cl in hydrogen chloride, Cl 431.1
ΔH = 592.9 - 704.5 = -111.6 kJ/mol

(4-nitrophenyl)cyclobutane, O=[N+]([O-])c1ccc(C2CCC2)cc1 + ammonia, N -> Nc1ccc([N+](=O)[O-])cc1 + cyclobutane, C1CCC1
Broken: C-C in (4-nitrophenyl)cyclobutane, O=[N+]([O-])c1ccc(C2CCC2)cc1 439.5, N-H in ammonia, N 448.6
Formed: C-N in Nc1ccc([N+](=O)[O-])cc1 446.4, C-H in cyclobutane, C1CCC1 417.6
ΔH = 888.1 - 864.0 = 24.1 kJ/mol

CSCCCOC(C)=O + hydrogen peroxide, OO -> water, O + CSC(O)CCOC(C)=O
Broken: H-C in CSCCCOC(C)=O 388.3, O-O in hydrogen peroxide, OO 209.5
Formed: H-O in water, O 496.4, C-O in CSC(O)CCOC(C)=O 378.0
ΔH = 597.8 - 874.4 = -276.6 kJ/mol